A relaxed molecule, calculated positions (Å). Atoms in the order of the SMILES, hydrogens last

C1: at (2.542, -0.568, 0.693)
C2: at (2.108, 0.858, 0.353)
C3: at (0.903, 1.277, 1.154)
C4: at (1.066, 2.093, 2.271)
C5: at (-0.015, 2.391, 3.085)
C6: at (-1.245, 1.835, 2.766)
N7: at (-1.438, 1.054, 1.704)
C8: at (-0.394, 0.798, 0.904)
C9: at (-0.717, -0.063, -0.263)
C10: at (-1.363, -1.283, -0.050)
C11: at (-1.701, -2.102, -1.116)
C12: at (-1.402, -1.673, -2.400)
N13: at (-1.760, -2.531, -3.536)
O14: at (-2.305, -3.597, -3.291)
O15: at (-1.490, -2.128, -4.658)
C16: at (-0.787, -0.457, -2.650)
C17: at (-0.443, 0.344, -1.570)
H18: at (3.431, -0.846, 0.129)
H19: at (1.753, -1.279, 0.454)
H20: at (2.768, -0.658, 1.756)
H21: at (1.915, 0.928, -0.715)
H22: at (2.922, 1.550, 0.571)
H23: at (2.050, 2.483, 2.502)
H24: at (0.091, 3.029, 3.951)
H25: at (-2.115, 2.020, 3.383)
H26: at (-1.603, -1.580, 0.960)
H27: at (-2.190, -3.052, -0.970)
H28: at (-0.596, -0.152, -3.667)
H29: at (0.014, 1.308, -1.747)

Bonds of each atom but hydrogen, with their lengths:
C1: C2 1.529, H18 1.089, H19 1.089, H20 1.090
C2: C1 1.529, C3 1.506, H21 1.088, H22 1.090
C3: C2 1.506, C4 1.393, C8 1.405
C4: C3 1.393, C5 1.386, H23 1.083
C5: C4 1.386, C6 1.387, H24 1.081
C6: C5 1.387, N7 1.332, H25 1.083
N7: C6 1.332, C8 1.340
C8: C3 1.405, N7 1.340, C9 1.486
C9: C8 1.486, C10 1.397, C17 1.396
C10: C9 1.397, C11 1.386, H26 1.080
C11: C10 1.386, C12 1.386, H27 1.078
C12: C11 1.386, N13 1.468, C16 1.385
N13: C12 1.468, O14 1.222, O15 1.222
O14: N13 1.222
O15: N13 1.222
C16: C12 1.385, C17 1.388, H28 1.079
C17: C9 1.396, C16 1.388, H29 1.081

Double bond: N13=O14
Aromatic bonds: C3:C4, C3:C8, C4:C5, C5:C6, C6:N7, N7:C8, C9:C10, C9:C17, C10:C11, C11:C12, C12:C16, C16:C17

SMILES: CCc1cccnc1-c1ccc([N+](=O)[O-])cc1